# Computed bonds broken and formed (isolated molecules, 298.15 K, bond dissociation enthalpies in kcal/mol, ±0.5 kcal/mol)

CSc1cccc(NCBr)c1 + C (methane) -> CNCBr + CSc1ccccc1 (methylthiobenzene); broken N-C in CSc1cccc(NCBr)c1 103.5, C-H in C (methane) 104.7; formed N-C in CNCBr 87.0, C-H in CSc1ccccc1 (methylthiobenzene) 111.5; ΔH 208.2 - 198.5 = 9.7 kcal/mol